# Computed enthalpies of isomers of C7H12OS (isolated molecules, 298.15 K, machine-learned potential, ±1.7 kJ/mol)

| isomer | ΔH relative to the lowest isomer listed (kJ/mol) |
| --- | --- |
| CCC(=O)/C=C/CSC | 0 |
| CCC/C=C/C(=O)CS | 2 |
| C=CC/C=C/[C@H](O)SC | 76 |
| C=C(C)/C=C/OCSC | 85 |
| C=C(C)CO/C=C/SC | 101 |
| C=C[C@H](S)O/C=C\CC | 101 |
| C=CCCO/C=C/SC | 111 |
| CSCO/C=C\C1CC1 | 137 |